Conformers of COC(=O)/C=C(/C)c1ccc(OC)cc1, calculated (isolated molecules, atoms numbered as in the SMILES, hydrogens last, ±0.004 eV)

conformer,shape,ΔE (eV)
1,C1-O2-C3-O4 0°; O2-C3-C5-C6 178°; C5-C6-C8-C9 -128°; C10-C11-O12-C13 178°,0.000
2,C1-O2-C3-O4 0°; O2-C3-C5-C6 -179°; C5-C6-C8-C9 55°; C10-C11-O12-C13 -179°,0.003
3,C1-O2-C3-O4 -4°; O2-C3-C5-C6 -34°; C5-C6-C8-C9 -52°; C10-C11-O12-C13 180°,0.021
4,C1-O2-C3-O4 4°; O2-C3-C5-C6 34°; C5-C6-C8-C9 54°; C10-C11-O12-C13 0°,0.021